## Computed reaction enthalpies from bond strengths (isolated molecules, 298.15 K, bond dissociation enthalpies in kcal/mol, ±0.5 kcal/mol)

Nc1cc(Br)no1 + CCl (chloromethane) -> CBr (bromomethane) + Nc1cc(Cl)no1: ΔH -1.5 kcal/mol
  broken: Br-C in Nc1cc(Br)no1 82.8, C-Cl in CCl (chloromethane) 83.6
  formed: Br-C in CBr (bromomethane) 70.2, C-Cl in Nc1cc(Cl)no1 97.7

Nc1cc(C2CC2)no1 + CCl (chloromethane) -> CN (methylamine) + Clc1cc(C2CC2)no1: ΔH 12.1 kcal/mol
  broken: N-C in Nc1cc(C2CC2)no1 112.0, C-Cl in CCl (chloromethane) 83.6
  formed: N-C in CN (methylamine) 84.2, C-Cl in Clc1cc(C2CC2)no1 99.3